Conformers (calculated, isolated molecules, atoms numbered as in the SMILES, hydrogens last, ±0.004 eV)

FC(F)(F)OCCCc1cccs1

| conformer | shape | energy above the lowest (eV) |
| --- | --- | --- |
| 1 | F1-C2-O5-C6 -59°; C2-O5-C6-C7 -173°; O5-C6-C7-C8 61°; C6-C7-C8-C9 58°; C7-C8-C9-C10 -101° | 0.000 |
| 2 | F1-C2-O5-C6 60°; C2-O5-C6-C7 179°; O5-C6-C7-C8 -61°; C6-C7-C8-C9 -60°; C7-C8-C9-C10 -74° | 0.031 |
| 3 | F1-C2-O5-C6 -180°; C2-O5-C6-C7 180°; O5-C6-C7-C8 -63°; C6-C7-C8-C9 178°; C7-C8-C9-C10 -105° | 0.051 |
| 4 | F1-C2-O5-C6 172°; C2-O5-C6-C7 79°; O5-C6-C7-C8 52°; C6-C7-C8-C9 56°; C7-C8-C9-C10 -103° | 0.057 |
| 5 | F1-C2-O5-C6 60°; C2-O5-C6-C7 179°; O5-C6-C7-C8 178°; C6-C7-C8-C9 62°; C7-C8-C9-C10 72° | 0.073 |

FC(F)(F)c1ccc(CCC[C@H]2CO2)cc1

| conformer | shape | energy above the lowest (eV) |
| --- | --- | --- |
| 1 | F1-C2-C5-C6 -154°; C7-C8-C9-C10 -103°; C8-C9-C10-C11 65°; C9-C10-C11-C12 67°; C10-C11-C12-C13 -151° | 0.000 |
| 2 | F1-C2-C5-C6 -88°; C7-C8-C9-C10 -106°; C8-C9-C10-C11 61°; C9-C10-C11-C12 177°; C10-C11-C12-C13 -143° | 0.044 |
| 3 | F1-C2-C5-C6 151°; C7-C8-C9-C10 -88°; C8-C9-C10-C11 179°; C9-C10-C11-C12 63°; C10-C11-C12-C13 -152° | 0.051 |
| 4 | F1-C2-C5-C6 29°; C7-C8-C9-C10 -93°; C8-C9-C10-C11 177°; C9-C10-C11-C12 177°; C10-C11-C12-C13 -145° | 0.054 |
| 5 | F1-C2-C5-C6 32°; C7-C8-C9-C10 -68°; C8-C9-C10-C11 -60°; C9-C10-C11-C12 -63°; C10-C11-C12-C13 -136° | 0.061 |

FC(F)(F)c1ccc(CCCS)cc1

| conformer | shape | energy above the lowest (eV) |
| --- | --- | --- |
| 1 | F1-C2-C5-C6 -88°; C7-C8-C9-C10 76°; C8-C9-C10-C11 60°; C9-C10-C11-S12 61°; C10-C11-S12-H23 62° | 0.000 |
| 2 | F1-C2-C5-C6 30°; C7-C8-C9-C10 -113°; C8-C9-C10-C11 59°; C9-C10-C11-S12 66°; C10-C11-S12-H23 -79° | 0.025 |
| 3 | F1-C2-C5-C6 -88°; C7-C8-C9-C10 103°; C8-C9-C10-C11 -59°; C9-C10-C11-S12 -63°; C10-C11-S12-H23 -177° | 0.027 |
| 4 | F1-C2-C5-C6 -88°; C7-C8-C9-C10 90°; C8-C9-C10-C11 -180°; C9-C10-C11-S12 -64°; C10-C11-S12-H23 -67° | 0.034 |
| 5 | F1-C2-C5-C6 -153°; C7-C8-C9-C10 -108°; C8-C9-C10-C11 62°; C9-C10-C11-S12 -179°; C10-C11-S12-H23 -62° | 0.036 |

FC(F)CCCC1CC1

| conformer | shape | energy above the lowest (eV) |
| --- | --- | --- |
| 1 | F1-C2-C4-C5 178°; C2-C4-C5-C6 -179°; C4-C5-C6-C7 179°; C5-C6-C7-C8 155° | 0.000 |
| 2 | F1-C2-C4-C5 -62°; C2-C4-C5-C6 -180°; C4-C5-C6-C7 64°; C5-C6-C7-C8 -91° | 0.012 |
| 3 | F1-C2-C4-C5 63°; C2-C4-C5-C6 -178°; C4-C5-C6-C7 -65°; C5-C6-C7-C8 -79° | 0.012 |
| 4 | F1-C2-C4-C5 -60°; C2-C4-C5-C6 -64°; C4-C5-C6-C7 -175°; C5-C6-C7-C8 -84° | 0.022 |
| 5 | F1-C2-C4-C5 59°; C2-C4-C5-C6 60°; C4-C5-C6-C7 59°; C5-C6-C7-C8 147° | 0.035 |

FC(F)CCCC1CCC1

| conformer | shape | energy above the lowest (eV) |
| --- | --- | --- |
| 1 | F1-C2-C4-C5 64°; C2-C4-C5-C6 179°; C4-C5-C6-C7 180°; C5-C6-C7-C8 -68° | 0.000 |
| 2 | F1-C2-C4-C5 62°; C2-C4-C5-C6 -178°; C4-C5-C6-C7 -68°; C5-C6-C7-C8 -171° | 0.019 |
| 3 | F1-C2-C4-C5 60°; C2-C4-C5-C6 59°; C4-C5-C6-C7 58°; C5-C6-C7-C8 62° | 0.035 |
| 4 | F1-C2-C4-C5 65°; C2-C4-C5-C6 177°; C4-C5-C6-C7 67°; C5-C6-C7-C8 -78° | 0.035 |
| 5 | F1-C2-C4-C5 -72°; C2-C4-C5-C6 70°; C4-C5-C6-C7 175°; C5-C6-C7-C8 66° | 0.049 |

FC(F)CCCCl

| conformer | shape | energy above the lowest (eV) |
| --- | --- | --- |
| 1 | F1-C2-C4-C5 -179°; C2-C4-C5-C6 179°; C4-C5-C6-Cl7 64° | 0.000 |
| 2 | F1-C2-C4-C5 -171°; C2-C4-C5-C6 -53°; C4-C5-C6-Cl7 -57° | 0.014 |
| 3 | F1-C2-C4-C5 179°; C2-C4-C5-C6 179°; C4-C5-C6-Cl7 178° | 0.030 |
| 4 | F1-C2-C4-C5 -176°; C2-C4-C5-C6 -78°; C4-C5-C6-Cl7 -66° | 0.043 |
| 5 | F1-C2-C4-C5 174°; C2-C4-C5-C6 73°; C4-C5-C6-Cl7 176° | 0.051 |